Computed geometry (isolated molecules, Å, at the energy minimum)

**CC(=O)Oc1ccc(F)cc1/C=N/O, C9H8FNO3**

Rotational constants (GHz): 0.724, 0.557, 0.330

22
C9H8FNO3
H 1.539 -1.791 1.445
H -2.117 3.841 -2.011
C -0.652 1.524 -0.897
C 0.523 -0.272 0.334
O -0.761 -2.627 0.171
H 1.729 -0.374 3.497
C -0.001 1.018 0.312
O -1.744 2.967 -2.140
C 1.254 -0.005 2.601
H -0.662 -3.815 -2.106
C 0.732 1.280 2.574
H -0.673 0.910 -1.790
N -1.188 2.684 -0.892
C -0.186 -2.843 -2.159
H 0.843 -2.939 -2.498
H -0.276 2.812 1.473
H -0.711 -2.209 -2.871
C -0.219 -2.201 -0.807
C 1.149 -0.786 1.462
C 0.115 1.806 1.463
O 0.468 -1.018 -0.839
F 0.838 2.038 3.677

**CC(=O)Oc1ccccc1NC(=O)Nc1cn[nH]n1, C11H11N5O3**

Rotational constants (GHz): 0.574, 0.278, 0.196

30
C11H11N5O3
C 0.239 -1.477 1.202
H -3.008 0.018 -0.496
C 1.593 -2.544 2.855
H -4.135 -0.856 0.565
O -2.174 -0.899 2.242
O 2.801 1.767 0.095
H 0.178 3.822 -3.698
C -2.082 -1.060 1.061
C 1.244 -0.546 0.925
H -3.162 -1.731 -0.654
N 1.229 2.262 -1.434
H 1.846 3.024 -1.651
C 2.601 -1.626 2.594
O -0.918 -1.397 0.426
C -3.181 -0.907 0.054
H -0.410 -3.160 2.331
H 3.223 0.080 1.435
C 0.088 2.140 -2.197
H 0.095 0.270 -0.574
C 2.441 -0.631 1.636
C -0.306 2.963 -3.270
C 1.738 1.464 -0.409
H -2.541 0.904 -3.115
H 1.728 -3.311 3.603
H 3.533 -1.678 3.140
N -1.728 1.474 -2.976
C 0.399 -2.469 2.148
N -0.833 1.196 -2.025
N 0.963 0.398 -0.071
N -1.462 2.508 -3.742

**CC(=O)Oc1cnncc1S(=O)(=O)Nc1ccccc1, C12H11N3O4S**

Rotational constants (GHz): 0.494, 0.278, 0.243

31
C12H11N3O4S
C -3.079 -0.877 1.150
C -1.908 -0.134 1.053
N 0.456 0.168 1.554
H 0.283 1.146 1.341
H 0.226 -2.478 -0.653
H -3.985 -0.508 0.693
H -1.901 -3.512 2.925
C 1.008 0.492 -1.988
H 3.131 3.261 -0.191
H -3.985 -2.679 1.884
S 1.674 -0.370 0.606
H 0.182 -2.170 2.783
C 2.303 3.656 -0.778
C -1.904 -2.567 2.400
N -0.311 -1.868 -2.529
H 1.850 4.492 -0.257
O 0.294 2.416 -0.290
H -1.889 0.806 0.517
C 0.381 0.217 -3.202
O 1.694 1.677 -1.888
H 0.403 0.951 -3.996
O 1.986 -1.700 0.994
C 1.308 2.558 -0.919
H 2.684 3.958 -1.749
C -0.733 -1.823 2.327
N -0.258 -0.915 -3.461
C -0.741 -0.610 1.645
C -3.077 -2.097 1.817
O 2.655 0.664 0.589
C 0.284 -1.663 -1.361
C 0.967 -0.489 -1.017

**CC(=O)Oc1nc[nH]c1N(C)C, C7H11N3O2**

Rotational constants (GHz): 1.266, 0.883, 0.630

23
C7H11N3O2
N 1.342 -1.320 -1.730
N 1.112 0.901 -0.828
H 1.714 0.896 1.215
H -2.481 0.189 3.152
C -1.358 -0.399 1.452
C -2.655 -0.038 2.107
O -1.560 -0.648 0.129
H 0.984 -3.366 -2.245
C 0.631 -0.400 -0.991
H -0.411 1.883 0.300
H -3.350 -0.869 2.010
C 2.132 1.027 0.213
C -0.479 -1.099 -0.594
C 0.071 1.907 -0.684
O -0.286 -0.451 1.986
H -3.093 0.820 1.600
H 2.196 -1.119 -2.219
H 0.521 2.891 -0.814
H 2.907 0.279 0.059
C 0.640 -2.482 -1.739
H 2.587 2.014 0.134
H -0.685 1.761 -1.451
N -0.479 -2.377 -1.061

**CC(=O)Oc1nnsn1, C3H3N3O2S**

Rotational constants (GHz): 4.477, 0.836, 0.816

12
C3H3N3O2S
C -0.232 0.323 -1.258
N 0.587 1.666 -2.769
N 0.251 1.569 -1.525
C -0.298 -0.569 2.230
S 0.285 0.222 -3.525
H -0.718 0.369 2.585
O -0.682 0.042 -0.012
C 0.301 -0.359 0.880
N -0.292 -0.553 -2.229
H 0.469 -0.920 2.911
H -1.107 -1.292 2.162
O 1.437 -0.498 0.549

**CC(=O)Oc1noc(/C(C)=N/O[C@@H](C)CNC=O)c1N, C11H16N4O5**

Rotational constants (GHz): 0.500, 0.182, 0.142

36
C11H16N4O5
H 2.595 -1.881 -2.005
H 3.190 -0.655 1.774
O -0.088 0.189 -3.258
O -2.289 2.679 -2.443
C 0.961 0.903 3.474
H 0.578 -2.133 2.188
H 0.324 1.775 3.276
C -0.118 -0.033 -1.918
O 1.577 -2.116 0.387
N -0.955 1.213 -3.565
C 1.607 -2.088 1.824
H 3.409 -3.259 1.870
H -3.627 4.725 -1.699
H 2.384 -3.429 3.302
N 0.753 -1.105 -0.081
N -1.265 0.995 0.031
C -4.247 3.876 -1.976
H -0.935 0.199 0.561
H 1.385 -1.722 -3.298
C 0.743 -1.059 -1.370
H 1.249 -2.999 -2.070
H -2.247 1.169 0.192
H -5.147 3.846 -1.373
C 2.280 -0.827 2.351
H 1.922 -4.211 1.784
O 1.189 0.500 4.599
N 1.449 0.355 2.337
C -1.470 1.584 -2.423
C -0.992 0.831 -1.318
C -3.481 2.608 -1.785
O -3.829 1.647 -1.158
H 1.125 0.720 1.458
C 2.379 -3.326 2.219
C 1.538 -1.966 -2.252
H 2.556 -0.987 3.392
H -4.504 3.982 -3.028